Bond strengths, calculated (gas phase, 298.15 K, machine-learned potential, ±0.4 kcal/mol)

COC=C(C)COC:

bond: radicals formed | bond dissociation enthalpy (kcal/mol)
C-O: methyl radical, [CH3] + COCC(C)=C[O] | 57.7
C-O: methoxy radical, C[O] + [CH]=C(C)COC | 99.5
C-C: COC=[C]COC + methyl radical, [CH3] | 100.5
C-C: C[C]=COC + [CH2]OC | 95.8
C-O: [CH2]C(C)=COC + methoxy radical, C[O] | 70.6
C-O: COC=C(C)C[O] + methyl radical, [CH3] | 84.0
C-H: [CH2]OC=C(C)COC + hydrogen atom, [H] | 96.6
C-H: CO[C]=C(C)COC + hydrogen atom, [H] | 108.5
C-H: [CH2]C(=COC)COC + hydrogen atom, [H] | 87.1
C-H: CO[CH]C(C)=COC + hydrogen atom, [H] | 82.2
C-H: [CH2]OCC(C)=COC + hydrogen atom, [H] | 95.9

COC(=O)C=[N+]=[N-]:

C-O: methyl radical, [CH3] + [N-]=[N+]=CC([O])=O | 88.9
C-O: methoxy radical, C[O] + [N-]=[N+]=C[C]=O | 97.1
C-C: CO[C]=O + [CH]=[N+]=[N-] | 95.8
C-H: [CH2]OC(=O)C=[N+]=[N-] + hydrogen atom, [H] | 99.2
C-H: COC(=O)[C]=[N+]=[N-] + hydrogen atom, [H] | 105.8